Computed bond dissociation enthalpies (gas phase, 298.15 K, ±1.9 kJ/mol):

diethyl ether, CCOCC:

bond  radicals formed                   bond dissociation enthalpy (kJ/mol)
C-O   ethyl radical, [CH2]C + CC[O]     359.4
C-C   methyl radical, [CH3] + [CH2]OCC  364.6
C-H   C[CH]OCC + hydrogen atom, [H]     397.3
C-H   [CH2]COCC + hydrogen atom, [H]    429.0

C=CC(F)S(C)=O:

bond  radicals formed                         bond dissociation enthalpy (kJ/mol)
C-S   C=C[CH]F + C[S]=O                       154.3
C-S   C=CC(F)[S]=O + methyl radical, [CH3]    233.5
C-H   C=C[C](F)S(C)=O + hydrogen atom, [H]    357.5
C-F   C=C[CH]S(C)=O + fluorine atom, [F]      400.9
C-H   [CH2]S(=O)C(F)C=C + hydrogen atom, [H]  426.0
C-C   vinyl radical, [CH]=C + CS(=O)[CH]F     430.9
C-H   C=[C]C(F)S(C)=O + hydrogen atom, [H]    461.7
C-H   [CH]=CC(F)S(C)=O + hydrogen atom, [H]   469.4

O=C(O)CC(O)CO:

bond  radicals formed                            bond dissociation enthalpy (kJ/mol)
C-C   [CH2]C(=O)O + O[CH]CO                      354.8
C-C   O=C(O)C[CH]O + [CH2]O                      357.0
C-H   O=C(O)C[C](O)CO + hydrogen atom, [H]       395.8
C-H   O=C(O)CC(O)[CH]O + hydrogen atom, [H]      397.7
C-C   O=[C]O + [CH2]C(O)CO                       398.8
C-H   O=C(O)[CH]C(O)CO + hydrogen atom, [H]      402.9
C-O   [CH2]C(O)CC(=O)O + hydroxyl radical, [OH]  404.6
C-O   O=C(O)C[CH]CO + hydroxyl radical, [OH]     410.2
O-H   [O]CC(O)CC(=O)O + hydrogen atom, [H]       451.4
O-H   [O]C(CO)CC(=O)O + hydrogen atom, [H]       456.4
C-O   O=[C]CC(O)CO + hydroxyl radical, [OH]      461.7
O-H   [O]C(=O)CC(O)CO + hydrogen atom, [H]       465.7

O=P(O)(O)OCF:

bond  radicals formed                       bond dissociation enthalpy (kJ/mol)
C-O   [O]P(=O)(O)O + [CH2]F                 410.3
C-H   O=P(O)(O)O[CH]F + hydrogen atom, [H]  424.5
O-P   O=[P](O)O + [O]CF                     450.7
O-H   [O]P(=O)(O)OCF + hydrogen atom, [H]   485.4
C-F   [CH2]OP(=O)(O)O + fluorine atom, [F]  486.6
O-P   O=[P](O)OCF + hydroxyl radical, [OH]  516.8

CC1NC(=O)NC1=O:

bond  radicals formed                           bond dissociation enthalpy (kJ/mol)
C-C   methyl radical, [CH3] + O=C1[CH]NC(=O)N1  320.7
C-H   C[C]1NC(=O)NC1=O + hydrogen atom, [H]     344.1
C-H   [CH2]C1NC(=O)NC1=O + hydrogen atom, [H]   430.5
N-H   CC1[N]C(=O)NC1=O + hydrogen atom, [H]     448.9
N-H   CC1NC(=O)[N]C1=O + hydrogen atom, [H]     501.2

COc1cnncn1:

bond  radicals formed                      bond dissociation enthalpy (kJ/mol)
C-O   methyl radical, [CH3] + [O]c1cnncn1  317.9
C-H   [CH2]Oc1cnncn1 + hydrogen atom, [H]  416.4
C-O   methoxy radical, C[O] + [c]1cnncn1   439.7
C-H   COc1[c]nncn1 + hydrogen atom, [H]    455.0
C-H   COc1cnn[c]n1 + hydrogen atom, [H]    459.0